**Vibrations, computed (gas phase, harmonic)**

**CO[C@@H]1C[C@@H](C(F)(F)F)[C@H](N/C=N/O)C[C@]1(NOC#N)C(F)(F)F, C11H14F6N4O3**

Frequencies (harmonic, cm-1): 30, 38, 42, 50, 54, 55, 64, 78, 96, 102, 135, 146, 157, 176, 187, 202, 209, 219, 248, 255, 278, 286, 304, 314, 333, 346, 364, 379, 395, 416, 448, 466, 481, 498, 516, 537, 554, 575, 577, 605, 626, 635, 705, 731, 746, 794, 814, 865, 888, 919, 962, 968, 973, 988, 1009, 1028, 1052, 1091, 1116, 1125, 1130, 1135, 1154, 1169, 1188, 1195, 1200, 1219, 1230, 1234, 1256, 1260, 1292, 1294, 1308, 1315, 1328, 1342, 1360, 1382, 1398, 1408, 1423, 1430, 1443, 1472, 1483, 1492, 1506, 1507, 1515, 1546, 1708, 2295, 3016, 3038, 3050, 3066, 3075, 3081, 3082, 3126, 3127, 3153, 3158, 3495, 3662, 3862
Zero-point energy: 7.492 eV
Entropy at 298.15 K (vibrations below 60 cm^-1 counted as 60): 691.9 J/(mol K)
Rotational constants (GHz): 0.269, 0.194, 0.157

**N#C[C@@](N)(CF)[C@@H]1CO1, C5H7FN2O**

Frequencies (harmonic, cm-1): 88, 107, 150, 157, 212, 268, 309, 359, 402, 425, 484, 566, 666, 739, 853, 892, 916, 956, 976, 1070, 1097, 1109, 1160, 1171, 1183, 1253, 1281, 1310, 1328, 1424, 1446, 1504, 1522, 1647, 2278, 3071, 3131, 3137, 3145, 3236, 3514, 3603
Zero-point energy: 3.357 eV
Entropy at 298.15 K (vibrations below 60 cm^-1 counted as 60): 387.9 J/(mol K)
Rotational constants (GHz): 2.344, 1.350, 1.054

**CC(=O)c1nnc2nnc(C(=O)O)c(C)c2n1, C9H7N5O3**

Frequencies (harmonic, cm-1): 18, 47, 64, 95, 125, 151, 161, 162, 215, 262, 274, 284, 311, 379, 398, 416, 480, 496, 519, 562, 588, 606, 615, 622, 698, 726, 728, 745, 773, 808, 858, 923, 934, 996, 1022, 1045, 1055, 1078, 1111, 1163, 1234, 1243, 1289, 1333, 1354, 1385, 1405, 1414, 1420, 1463, 1467, 1475, 1490, 1497, 1563, 1581, 1615, 1782, 1832, 3057, 3066, 3128, 3134, 3172, 3175, 3613
Zero-point energy: 4.507 eV
Entropy at 298.15 K (vibrations below 60 cm^-1 counted as 60): 504.6 J/(mol K)
Rotational constants (GHz): 1.237, 0.267, 0.220

**COC#CCC(N)=O, C5H7NO2**

Frequencies (harmonic, cm-1): 26, 35, 86, 138, 159, 252, 268, 338, 410, 454, 517, 550, 563, 673, 798, 864, 949, 1015, 1106, 1179, 1207, 1239, 1272, 1348, 1375, 1459, 1480, 1500, 1510, 1616, 1770, 2353, 3054, 3068, 3110, 3138, 3181, 3603, 3745
Zero-point energy: 3.187 eV
Entropy at 298.15 K (vibrations below 60 cm^-1 counted as 60): 402.1 J/(mol K)
Rotational constants (GHz): 6.875, 0.791, 0.743

**FC(F)(F)C[C@@H]1C[C@H](Cl)CO1, C6H8ClF3O**

Frequencies (harmonic, cm-1): 33, 36, 103, 130, 179, 279, 303, 336, 356, 381, 447, 543, 560, 644, 661, 726, 783, 846, 863, 884, 954, 969, 995, 1022, 1080, 1108, 1139, 1151, 1194, 1230, 1243, 1261, 1286, 1300, 1307, 1334, 1343, 1381, 1401, 1440, 1482, 1494, 1514, 2992, 3044, 3076, 3083, 3139, 3142, 3142, 3156
Zero-point energy: 3.874 eV
Entropy at 298.15 K (vibrations below 60 cm^-1 counted as 60): 423.0 J/(mol K)
Rotational constants (GHz): 1.770, 0.526, 0.478